## Vibrations, calculated (isolated molecules, harmonic)

### N#CCB(O)O, C2H4BNO2

Vibrational wavenumbers, cm⁻¹: 64, 125, 340, 346, 426, 453, 558, 576, 634, 775, 862, 961, 1031, 1057, 1189, 1217, 1373, 1443, 1469, 2291, 3068, 3115, 3835, 3858
Zero-point energy: 44.4 kcal/mol
Entropy at 298.15 K (vibrations below 60 cm^-1 counted as 60): 332.6 J/(mol K)
Rotational constants (GHz): 8.601, 2.255, 1.807

### N#CCC(F)F, C3H3F2N

Vibrational wavenumbers, cm⁻¹: 86, 147, 352, 361, 429, 533, 583, 887, 968, 1080, 1128, 1159, 1257, 1323, 1406, 1440, 1466, 2309, 3083, 3114, 3142
Zero-point energy: 37.5 kcal/mol
Entropy at 298.15 K (vibrations below 60 cm^-1 counted as 60): 323.4 J/(mol K)
Rotational constants (GHz): 8.806, 2.138, 1.823

### C=CCCC(=N)N, C5H10N2

Vibrational wavenumbers, cm⁻¹: 41, 103, 127, 242, 292, 395, 458, 469, 518, 571, 635, 704, 808, 844, 864, 945, 956, 978, 1028, 1054, 1124, 1150, 1175, 1237, 1252, 1324, 1350, 1366, 1453, 1460, 1484, 1490, 1642, 1691, 1706, 3033, 3042, 3084, 3106, 3137, 3146, 3236, 3513, 3566, 3685
Zero-point energy: 93.6 kcal/mol
Entropy at 298.15 K (vibrations below 60 cm^-1 counted as 60): 365.0 J/(mol K)
Rotational constants (GHz): 4.854, 1.656, 1.379